## Conformers of CCC/C(=N/Cc1ccc(OC)cc1)OC, calculated (isolated molecules, atoms numbered as in the SMILES, hydrogens last, ±0.1 kcal/mol)

conformer: shape | ΔE (kcal/mol)
1: C1-C2-C3-C4 -180°; C2-C3-C4-N5 -1°; C4-N5-C6-C7 179°; N5-C6-C7-C8 -177°; C9-C10-O11-C12 178° | 0.00
2: C1-C2-C3-C4 72°; C2-C3-C4-N5 11°; C4-N5-C6-C7 85°; N5-C6-C7-C8 70°; C9-C10-O11-C12 -1° | 0.23
3: C1-C2-C3-C4 179°; C2-C3-C4-N5 -4°; C4-N5-C6-C7 171°; N5-C6-C7-C8 -148°; C9-C10-O11-C12 1° | 0.27
4: C1-C2-C3-C4 -72°; C2-C3-C4-N5 -10°; C4-N5-C6-C7 82°; N5-C6-C7-C8 66°; C9-C10-O11-C12 180° | 0.46
5: C1-C2-C3-C4 -67°; C2-C3-C4-N5 98°; C4-N5-C6-C7 173°; N5-C6-C7-C8 -170°; C9-C10-O11-C12 179° | 0.94